# Calculated conformers (gas phase, atoms numbered as in the SMILES, hydrogens last, ±0.4 kJ/mol)

## c1noc(CN[C@H]2C[C@H]3CCCCS[C@@H]3CCN2)n1

conformer: shape | ΔE (kJ/mol)
1: O3-C4-C5-N6 -141°; C4-C5-N6-C7 76°; C5-N6-C7-C8 -177° | 0.0
2: O3-C4-C5-N6 66°; C4-C5-N6-C7 52°; C5-N6-C7-C8 60° | 6.9
3: O3-C4-C5-N6 -142°; C4-C5-N6-C7 55°; C5-N6-C7-C8 59° | 8.5
4: O3-C4-C5-N6 65°; C4-C5-N6-C7 48°; C5-N6-C7-C8 71° | 10.3
5: O3-C4-C5-N6 -106°; C4-C5-N6-C7 51°; C5-N6-C7-C8 72° | 10.9

## c1noc(CN[C@H]2C[C@@H]3CCCCS[C@H]3CCN2)n1

1: O3-C4-C5-N6 165°; C4-C5-N6-C7 -72°; C5-N6-C7-C8 163° | 0.0
2: O3-C4-C5-N6 155°; C4-C5-N6-C7 -65°; C5-N6-C7-C8 172° | 0.3
3: O3-C4-C5-N6 -51°; C4-C5-N6-C7 -63°; C5-N6-C7-C8 -64° | 0.6
4: O3-C4-C5-N6 68°; C4-C5-N6-C7 89°; C5-N6-C7-C8 167° | 0.9
5: O3-C4-C5-N6 -90°; C4-C5-N6-C7 -70°; C5-N6-C7-C8 168° | 8.6

## c1noc(CN[C@H]2C[C@@H]3CCCCS[C@@H]3CCN2)n1

1: O3-C4-C5-N6 164°; C4-C5-N6-C7 -70°; C5-N6-C7-C8 160° | 0.0
2: O3-C4-C5-N6 -157°; C4-C5-N6-C7 83°; C5-N6-C7-C8 178° | 1.0
3: O3-C4-C5-N6 -155°; C4-C5-N6-C7 -162°; C5-N6-C7-C8 167° | 2.4
4: O3-C4-C5-N6 -151°; C4-C5-N6-C7 79°; C5-N6-C7-C8 -175° | 2.8
5: O3-C4-C5-N6 40°; C4-C5-N6-C7 72°; C5-N6-C7-C8 175° | 4.7

## O=S(=O)(NC1CCOCC1)[C@H]1CCCC[C@H]1Sc1ccccc1

1: O1-S2-N4-C5 169°; S2-N4-C5-C6 146°; O1-S2-C11-C12 -93°; C15-C16-S17-C18 -162°; C16-S17-C18-C19 9°; N4 on C5 equatorial; S2 on C11 axial; S17 on C16 equatorial | 0.0
2: O1-S2-N4-C5 -161°; S2-N4-C5-C6 -146°; O1-S2-C11-C12 -167°; C15-C16-S17-C18 -124°; C16-S17-C18-C19 -137°; N4 on C5 axial; S2 on C11 equatorial; S17 on C16 axial | 9.3
3: O1-S2-N4-C5 6°; S2-N4-C5-C6 -165°; O1-S2-C11-C12 -80°; C15-C16-S17-C18 -65°; C16-S17-C18-C19 110°; N4 on C5 equatorial; S2 on C11 axial; S17 on C16 equatorial | 9.5
4: O1-S2-N4-C5 -28°; S2-N4-C5-C6 89°; O1-S2-C11-C12 -174°; C15-C16-S17-C18 173°; C16-S17-C18-C19 52°; N4 on C5 equatorial; S2 on C11 axial; S17 on C16 equatorial | 14.1
5: O1-S2-N4-C5 -179°; S2-N4-C5-C6 -80°; O1-S2-C11-C12 -85°; C15-C16-S17-C18 -102°; C16-S17-C18-C19 38°; N4 on C5 equatorial; S2 on C11 axial; S17 on C16 equatorial | 17.4

## O=S(=O)(NC1CCOCC1)[C@H]1CCCC[C@@H]1Sc1ccccc1

1: O1-S2-N4-C5 9°; S2-N4-C5-C6 -83°; O1-S2-C11-C12 -57°; C15-C16-S17-C18 178°; C16-S17-C18-C19 -53°; N4 on C5 equatorial; S2 on C11 axial; S17 on C16 axial | 0.0
2: O1-S2-N4-C5 -139°; S2-N4-C5-C6 -153°; O1-S2-C11-C12 63°; C15-C16-S17-C18 68°; C16-S17-C18-C19 -107°; N4 on C5 equatorial; S2 on C11 axial; S17 on C16 axial | 3.3
3: O1-S2-N4-C5 -152°; S2-N4-C5-C6 -152°; O1-S2-C11-C12 -47°; C15-C16-S17-C18 65°; C16-S17-C18-C19 69°; N4 on C5 equatorial; S2 on C11 axial; S17 on C16 axial | 4.7
4: O1-S2-N4-C5 -14°; S2-N4-C5-C6 -73°; O1-S2-C11-C12 180°; C15-C16-S17-C18 -178°; C16-S17-C18-C19 -56° | 8.4
5: O1-S2-N4-C5 -7°; S2-N4-C5-C6 -151°; O1-S2-C11-C12 53°; C15-C16-S17-C18 -175°; C16-S17-C18-C19 -50° | 18.4

## NC(=O)[C@H]1C[C@H]1Oc1ccccc1

1: H14-N1-C2-O3 12°; N1-C2-C4-C5 -36°; C5-C6-O7-C8 156°; C6-O7-C8-C9 -11° | 0.0
2: H14-N1-C2-O3 159°; N1-C2-C4-C5 -50°; C5-C6-O7-C8 -82°; C6-O7-C8-C9 2° | 3.8
3: H14-N1-C2-O3 -13°; N1-C2-C4-C5 172°; C5-C6-O7-C8 150°; C6-O7-C8-C9 -176° | 4.9